**Reaction thermochemistry (calculated, gas phase, 298.15 K, machine-learned potential, ±0.6 kcal/mol)**

{"reaction": "CC(=C=O)OC(F)(F)F + C = CC + O=C=COC(F)(F)F", "type": "exchange of groups with methane", "delta_h_kcal_per_mol": 6.3, "delta_g_kcal_per_mol": 5.4, "log10_k": -3.9}
{"reaction": "CC(=C=O)OC(F)(F)F + ClCl = O=C=C(CCl)OC(F)(F)F + Cl", "type": "chlorination of a saturated carbon", "delta_h_kcal_per_mol": -25.8, "delta_g_kcal_per_mol": -25.3, "log10_k": 18.6}